Computed effects of one substituent (gas phase, 298.15 K, machine-learned potential, ±0.02 eV):

Addition of methanol to the carbonyl group with CO

{"substituent": "carboxy", "molecule": "CSC(=O)C(=O)C(=O)O", "product": "COC(O)(C(=O)O)C(=O)SC", "reaction_enthalpy_ev": -0.751}
{"substituent": "H", "molecule": "CSC(=O)C=O", "product": "COC(O)C(=O)SC", "reaction_enthalpy_ev": -0.746}
{"substituent": "dihydroxyboryl", "molecule": "CSC(=O)C(=O)B(O)O", "product": "COC(O)(B(O)O)C(=O)SC", "reaction_enthalpy_ev": -0.542}
{"substituent": "4-cyanophenyl", "molecule": "CSC(=O)C(=O)c1ccc(C#N)cc1", "product": "COC(O)(C(=O)SC)c1ccc(C#N)cc1", "reaction_enthalpy_ev": -0.530}
{"substituent": "ethyl", "molecule": "CCC(=O)C(=O)SC", "product": "CCC(O)(OC)C(=O)SC", "reaction_enthalpy_ev": -0.515}
{"substituent": "propynyl", "molecule": "CC#CC(=O)C(=O)SC", "product": "CC#CC(O)(OC)C(=O)SC", "reaction_enthalpy_ev": -0.433}

Bond dissociation enthalpy

{"substituent": "bromo", "molecule": "CC(C)(Br)CC(N)=O", "product": "[CH2]C(C)(Br)CC(N)=O + [H]", "bond_dissociation_enthalpy_ev": 4.325}
{"substituent": "hydroxymethyl", "molecule": "CC(C)(CO)CC(N)=O", "product": "[CH2]C(C)(CO)CC(N)=O + [H]", "bond_dissociation_enthalpy_ev": 4.378}
{"substituent": "acetyl", "molecule": "CC(=O)C(C)(C)CC(N)=O", "product": "[CH2]C(C)(CC(N)=O)C(C)=O + [H]", "bond_dissociation_enthalpy_ev": 4.399}
{"substituent": "H", "molecule": "CC(C)CC(N)=O", "product": "[CH2]C(C)CC(N)=O + [H]", "bond_dissociation_enthalpy_ev": 4.420}
{"substituent": "cyclopropyl", "molecule": "CC(C)(CC(N)=O)C1CC1", "product": "[CH2]C(C)(CC(N)=O)C1CC1 + [H]", "bond_dissociation_enthalpy_ev": 4.433}
{"substituent": "phenyl", "molecule": "CC(C)(CC(N)=O)c1ccccc1", "product": "[CH2]C(C)(CC(N)=O)c1ccccc1 + [H]", "bond_dissociation_enthalpy_ev": 4.436}
{"substituent": "dimethylamino", "molecule": "CN(C)C(C)(C)CC(N)=O", "product": "[CH2]C(C)(CC(N)=O)N(C)C + [H]", "bond_dissociation_enthalpy_ev": 4.442}
{"substituent": "aminomethyl", "molecule": "CC(C)(CN)CC(N)=O", "product": "[CH2]C(C)(CN)CC(N)=O + [H]", "bond_dissociation_enthalpy_ev": 4.445}
{"substituent": "methyl", "molecule": "CC(C)(C)CC(N)=O", "product": "[CH2]C(C)(C)CC(N)=O + [H]", "bond_dissociation_enthalpy_ev": 4.456}
{"substituent": "chloro", "molecule": "CC(C)(Cl)CC(N)=O", "product": "[CH2]C(C)(Cl)CC(N)=O + [H]", "bond_dissociation_enthalpy_ev": 4.462}
{"substituent": "acetamido", "molecule": "CC(=O)NC(C)(C)CC(N)=O", "product": "[CH2]C(C)(CC(N)=O)NC(C)=O + [H]", "bond_dissociation_enthalpy_ev": 4.484}
{"substituent": "cyano", "molecule": "CC(C)(C#N)CC(N)=O", "product": "[CH2]C(C)(C#N)CC(N)=O + [H]", "bond_dissociation_enthalpy_ev": 4.494}

{"substituent": "tert-butyl", "molecule": "CN(C)c1ccccc1C(C)(C)C", "product": "CN(C)c1ccc[c]c1C(C)(C)C + [H]", "bond_dissociation_enthalpy_ev": 4.774}
{"substituent": "methylthio", "molecule": "CSc1ccccc1N(C)C", "product": "CSc1[c]cccc1N(C)C + [H]", "bond_dissociation_enthalpy_ev": 4.835}
{"substituent": "methyl", "molecule": "Cc1ccccc1N(C)C", "product": "Cc1[c]cccc1N(C)C + [H]", "bond_dissociation_enthalpy_ev": 4.856}
{"substituent": "phenyl", "molecule": "CN(C)c1ccccc1-c1ccccc1", "product": "CN(C)c1ccc[c]c1-c1ccccc1 + [H]", "bond_dissociation_enthalpy_ev": 4.869}
{"substituent": "hydroxymethyl", "molecule": "CN(C)c1ccccc1CO", "product": "CN(C)c1ccc[c]c1CO + [H]", "bond_dissociation_enthalpy_ev": 4.873}
{"substituent": "fluoro", "molecule": "CN(C)c1ccccc1F", "product": "CN(C)c1ccc[c]c1F + [H]", "bond_dissociation_enthalpy_ev": 4.889}
{"substituent": "mercapto", "molecule": "CN(C)c1ccccc1S", "product": "CN(C)c1ccc[c]c1S + [H]", "bond_dissociation_enthalpy_ev": 4.895}
{"substituent": "ethynyl", "molecule": "C#Cc1ccccc1N(C)C", "product": "C#Cc1[c]cccc1N(C)C + [H]", "bond_dissociation_enthalpy_ev": 4.919}
{"substituent": "acetyl", "molecule": "CC(=O)c1ccccc1N(C)C", "product": "CC(=O)c1[c]cccc1N(C)C + [H]", "bond_dissociation_enthalpy_ev": 4.929}
{"substituent": "acetoxy", "molecule": "CC(=O)Oc1ccccc1N(C)C", "product": "CC(=O)Oc1[c]cccc1N(C)C + [H]", "bond_dissociation_enthalpy_ev": 4.960}
{"substituent": "nitro", "molecule": "CN(C)c1ccccc1[N+](=O)[O-]", "product": "CN(C)c1ccc[c]c1[N+](=O)[O-] + [H]", "bond_dissociation_enthalpy_ev": 4.969}
{"substituent": "carboxy", "molecule": "CN(C)c1ccccc1C(=O)O", "product": "CN(C)c1ccc[c]c1C(=O)O + [H]", "bond_dissociation_enthalpy_ev": 4.992}